Calculated bond dissociation enthalpies (isolated molecules, 298.15 K, machine-learned potential, ±2 kJ/mol)

CC(C)C(=O)CC(=O)O:

bond	radicals formed	bond dissociation enthalpy (kJ/mol)
C-C	[CH3] + C[CH]C(=O)CC(=O)O	333.0
C-C	C[CH]C + O=[C]CC(=O)O	350.3
C-C	CC(C)[C]=O + [CH2]C(=O)O	327.4
C-C	[CH2]C(=O)C(C)C + O=[C]O	358.4
C-O	CC(C)C(=O)C[C]=O + [OH]	458.4
C-H	[CH2]C(C)C(=O)CC(=O)O + [H]	425.1
C-H	C[C](C)C(=O)CC(=O)O + [H]	367.7
C-H	CC(C)C(=O)[CH]C(=O)O + [H]	381.3
O-H	CC(C)C(=O)CC([O])=O + [H]	464.8

CC(=O)NC1CC1C:

bond	radicals formed	bond dissociation enthalpy (kJ/mol)
C-C	[CH3] + CC1CC1N[C]=O	367.7
C-N	C[C]=O + CC1CC1[NH]	380.3
C-N	CC([NH])=O + CC1[CH]C1	435.8
C-C	CC(=O)NC1[CH]C1 + [CH3]	416.7
C-H	[CH2]C(=O)NC1CC1C + [H]	411.4
N-H	CC(=O)[N]C1CC1C + [H]	417.3
C-H	CC(=O)N[C]1CC1C + [H]	422.3
C-H	CC(=O)NC1[CH]C1C + [H]	456.4
C-H	C[C]1CC1NC(C)=O + [H]	447.0
C-H	[CH2]C1CC1NC(C)=O + [H]	415.2